Computed isomers (isolated molecules, 298.15 K)

**C8H12N2O2 (±0.2 kcal/mol)**

isomer	relative enthalpy (kcal/mol)
C=CC[C@H](C=C)N/C=C\[N+](=O)[O-]	0.0
C=CC[C@H](C=C)N/C=C/[N+](=O)[O-]	3.2

**C8H13BO2Si (±0.5 kcal/mol)**

isomer	relative enthalpy (kcal/mol)
OB(O)C[SiH2]Cc1ccccc1	0.0
Cc1ccc(C[SiH2]B(O)O)cc1	18.6